Computed vibrations (isolated molecules, harmonic)

C=CN[C@@H](Br)C(=O)O, C4H6BrNO2:

Harmonic vibrations (cm^-1): 76, 96, 134, 152, 181, 291, 306, 420, 514, 561, 599, 619, 671, 695, 776, 851, 939, 989, 1028, 1094, 1148, 1196, 1297, 1310, 1357, 1427, 1464, 1558, 1695, 1821, 3158, 3175, 3204, 3271, 3603, 3774
Zero-point energy: 65.0 kcal/mol
Entropy at 298.15 K (vibrations below 60 cm^-1 counted as 60): 393.3 J/(mol K)
Rotational constants (GHz): 1.576, 1.207, 0.791

C=CN[C@@H](C(=O)O)C(F)F, C5H7F2NO2:

Harmonic vibrations (cm^-1): 61, 78, 87, 145, 174, 184, 268, 323, 371, 472, 499, 511, 570, 632, 639, 666, 698, 789, 816, 897, 999, 1015, 1065, 1099, 1122, 1163, 1195, 1256, 1300, 1334, 1345, 1385, 1407, 1445, 1469, 1528, 1690, 1823, 3012, 3119, 3170, 3194, 3265, 3614, 3768
Zero-point energy: 79.6 kcal/mol
Entropy at 298.15 K (vibrations below 60 cm^-1 counted as 60): 415.8 J/(mol K)
Rotational constants (GHz): 1.648, 1.110, 0.831

C=CN[C@@H](C(=O)O)c1ccc(N)cc1, C10H12N2O2:

Harmonic vibrations (cm^-1): 33, 47, 59, 85, 145, 163, 172, 250, 280, 296, 334, 365, 396, 416, 450, 491, 513, 543, 578, 629, 630, 655, 669, 698, 708, 736, 813, 829, 832, 837, 879, 936, 962, 978, 995, 1032, 1041, 1081, 1098, 1144, 1180, 1192, 1209, 1258, 1283, 1306, 1311, 1342, 1353, 1368, 1403, 1464, 1472, 1518, 1556, 1638, 1657, 1674, 1690, 1811, 2972, 3168, 3169, 3172, 3184, 3186, 3199, 3265, 3567, 3618, 3670, 3774
Zero-point energy: 132.1 kcal/mol
Entropy at 298.15 K (vibrations below 60 cm^-1 counted as 60): 480.5 J/(mol K)
Rotational constants (GHz): 1.018, 0.473, 0.387

C=CN[C@@H](O)C(=O)O, C4H7NO3:

Harmonic vibrations (cm^-1): 75, 97, 162, 227, 269, 340, 379, 484, 513, 532, 595, 684, 705, 733, 751, 855, 930, 987, 999, 1055, 1116, 1220, 1256, 1276, 1332, 1346, 1402, 1420, 1461, 1533, 1697, 1848, 3006, 3171, 3197, 3269, 3587, 3686, 3798
Zero-point energy: 74.3 kcal/mol
Entropy at 298.15 K (vibrations below 60 cm^-1 counted as 60): 371.2 J/(mol K)
Rotational constants (GHz): 4.208, 1.347, 1.083